**Bonds broken and formed, computed (gas phase, 298.15 K, bond dissociation enthalpies in kJ/mol, machine-learned potential, ±2 kJ/mol)**

CC(=O)OCCBr + ClCl -> CC(=O)OCC(Cl)Br + Cl
Broken: C-H in CC(=O)OCCBr 414, Cl-Cl in ClCl 242
Formed: C-Cl in CC(=O)OCC(Cl)Br 334, H-Cl in Cl 431
ΔH = 656 - 765 = -109 kJ/mol